# Isomers, calculated (gas phase, 298.15 K)

## C4H7NO4S (±0.2 kcal/mol)

isomer: enthalpy above the lowest of these (kcal/mol)
C[S@@](=O)C[C@H](C=O)[N+](=O)[O-]: 0.0
C[S@@](=O)C[C@@H](C=O)[N+](=O)[O-]: 0.9

## C11H13F3O3 (±0.3 kcal/mol)

Cc1ccc([C@@H](O)[C@H](O)COC(F)(F)F)cc1: 0.0
Cc1ccc([C@@H](O)[C@@H](O)COC(F)(F)F)cc1: 0.7

## C19H24FN3S (±0.3 kcal/mol)

CC[C@@H]1CC[C@@H]2NCC[C@@]2(F)[C@@H](/N=C/c2cc3ncccc3s2)C1: 0.0
CC[C@@H]1CC[C@@H]2NCC[C@@]2(F)[C@H](/N=C/c2cc3ncccc3s2)C1: 0.4
CC[C@@H]1CC[C@@H]2NCC[C@]2(F)[C@H](/N=C\c2cc3ncccc3s2)C1: 4.0
CC[C@@H]1CC[C@@H]2NCC[C@]2(F)[C@@H](/N=C\c2cc3ncccc3s2)C1: 7.1

## C11H13BO3 (±0.7 kcal/mol)

O=C(/C=C/Cc1ccccc1)CB(O)O: 0.0
COc1ccc([C@@H]2C=C(B(O)O)C2)cc1: 35.7

## C2H7B2NO5 (±0.2 kcal/mol)

O/N=C(\CB(O)O)B(O)O: 0.0
O/N=C(/CB(O)O)B(O)O: 0.2

## C10H17N5O2 (±0.3 kcal/mol)

O/N=C(/OCC1CCCCCC1)n1ncnn1: 0.0
O/N=C(\OCC1CCCCCC1)n1ncnn1: 0.6